**Bond lengths and angles of O=C(COC(F)(F)F)/N=C\B(O)O, computed (gas phase, atoms numbered as in the SMILES, hydrogens last)**

| bond | length (Å) |
| --- | --- |
| O1=C2 | 1.216 |
| C2-C3 | 1.512 |
| C3-O4 | 1.426 |
| O4-C5 | 1.342 |
| C5-F6 | 1.336 |
| C5-F7 | 1.317 |
| C5-F8 | 1.337 |
| C2-N9 | 1.383 |
| N9=C10 | 1.279 |
| C10-B11 | 1.594 |
| B11-O12 | 1.354 |
| B11-O13 | 1.351 |
| C3-H14 | 1.087 |
| C3-H15 | 1.091 |
| C10-H16 | 1.089 |
| O12-H17 | 0.960 |
| O13-H18 | 0.965 |

| angle | value (degrees) |
| --- | --- |
| O1-C2-C3 | 120.3 |
| O1-C2-N9 | 124.3 |
| C3-C2-N9 | 114.9 |
| C2-C3-O4 | 108.5 |
| C3-O4-C5 | 114.8 |
| O4-C5-F6 | 112.3 |
| O4-C5-F7 | 108.2 |
| O4-C5-F8 | 112.3 |
| F6-C5-F7 | 108.6 |
| F6-C5-F8 | 106.7 |
| F7-C5-F8 | 108.7 |
| C2-N9-C10 | 124.1 |
| N9-C10-B11 | 127.2 |
| C10-B11-O12 | 115.4 |